**Calculated isomers (isolated molecules, 298.15 K)**

**C9H14N2 (±0.2 kcal/mol)**

isomer	ΔH relative to the lowest isomer listed (kcal/mol)
CC(C)(C)/C=C\C=N/CC#N	8.2
CC(C)(C)/C=C\C=N\CC#N	5.3
CC(C)(C)/C=C/C=N\CC#N	2.4
CC(C)(C)/C=C/C=N/CC#N	0.0

**C6H8BrF (±0.18 kcal/mol)**

isomer	ΔH relative to the lowest isomer listed (kcal/mol)
FC[C@H]1C[C@H]1/C=C/Br	1.9
FC[C@H]1C[C@@H]1/C=C/Br	1.6
FC[C@H]1C[C@@H]1/C=C\Br	0.0
FC[C@H]1C[C@H]1/C=C\Br	1.5

**C5H11N3S (±0.4 kcal/mol)**

isomer	ΔH relative to the lowest isomer listed (kcal/mol)
CN(C)[C@](N)(C#N)CS	8.0
C=CCNC(=S)NCN	0.0
CSCCCCN=[N+]=[N-]	32.2
C=CNC(=S)NN(C)C	21.8
C1NC[C@H]2CNS[C@H]2N1	9.9

**C8H15NO2 (±0.5 kcal/mol)**

isomer	ΔH relative to the lowest isomer listed (kcal/mol)
CC(C)(C)[C@H]1CC[C@@H]1[N+](=O)[O-]	74.7
CCCN(C)/C=C/OC(C)=O	22.7
O[C@H]1CC[C@@H]2CCCO[C@H]2N1	7.2
CCO[C@H]1CNC[C@@H]1C(C)=O	22.2
CC(=O)NCCCCCC=O	0.0
CC1(C)CCC[C@H]([N+](=O)[O-])C1	52.8

**C11H16N4O3S (±0.3 kcal/mol)**

isomer	ΔH relative to the lowest isomer listed (kcal/mol)
NS(=O)(=O)[C@H]1C[C@H](C(=O)Nc2ccccc2)NCN1	0.0
NS(=O)(=O)[C@H]1C[C@@H](C(=O)Nc2ccccc2)NCN1	1.8

**C9H14O2S (±0.2 kcal/mol)**

isomer	ΔH relative to the lowest isomer listed (kcal/mol)
CS(=O)(=O)/C=C\C=C\C1CCC1	2.3
CS(=O)(=O)/C=C/C=C/C1CCC1	0.0
CS(=O)(=O)/C=C\C=C/C1CCC1	4.2
CS(=O)(=O)/C=C/C=C\C1CCC1	1.3